Calculated conformers (isolated molecules, atoms numbered as in the SMILES, hydrogens last, ±0.4 kJ/mol)

**C=C(/C=C/C(C)C)CN**

{"conformer": "1", "shape": "C1-C2-C3-C4 -178°; C3-C4-C5-C6 4°; C1-C2-C8-N9 0°; C2-C8-N9-H23 -58°", "energy_above_the_lowest_kj_per_mol": 0.00}
{"conformer": "2", "shape": "C1-C2-C3-C4 -177°; C3-C4-C5-C6 -118°; C1-C2-C8-N9 -5°; C2-C8-N9-H23 176°", "energy_above_the_lowest_kj_per_mol": 0.21}
{"conformer": "3", "shape": "C1-C2-C3-C4 175°; C3-C4-C5-C6 3°; C1-C2-C8-N9 108°; C2-C8-N9-H23 55°", "energy_above_the_lowest_kj_per_mol": 0.31}
{"conformer": "4", "shape": "C1-C2-C3-C4 -179°; C3-C4-C5-C6 -119°; C1-C2-C8-N9 113°; C2-C8-N9-H23 -176°", "energy_above_the_lowest_kj_per_mol": 1.62}
{"conformer": "5", "shape": "C1-C2-C3-C4 -173°; C3-C4-C5-C6 3°; C1-C2-C8-N9 -107°; C2-C8-N9-H23 -55°", "energy_above_the_lowest_kj_per_mol": 6.30}

**C=C(/C=C\C(C)C)OC(F)(F)F**

{"conformer": "1", "shape": "C1-C2-C3-C4 -173°; C3-C4-C5-C6 -95°; C1-C2-O8-C9 6°; C2-O8-C9-F10 59°", "energy_above_the_lowest_kj_per_mol": 0.00}
{"conformer": "2", "shape": "C1-C2-C3-C4 43°; C3-C4-C5-C6 130°; C1-C2-O8-C9 2°; C2-O8-C9-F10 179°", "energy_above_the_lowest_kj_per_mol": 1.74}
{"conformer": "3", "shape": "C1-C2-C3-C4 -52°; C3-C4-C5-C6 -125°; C1-C2-O8-C9 131°; C2-O8-C9-F10 77°", "energy_above_the_lowest_kj_per_mol": 1.90}
{"conformer": "4", "shape": "C1-C2-C3-C4 40°; C3-C4-C5-C6 -107°; C1-C2-O8-C9 77°; C2-O8-C9-F10 53°", "energy_above_the_lowest_kj_per_mol": 4.15}

**C=C(/C=C/C(C)C)c1ccc(C#N)cc1**

{"conformer": "1", "shape": "C1-C2-C3-C4 -170°; C3-C4-C5-C6 -4°; C1-C2-C8-C9 51°", "energy_above_the_lowest_kj_per_mol": 0.00}
{"conformer": "2", "shape": "C1-C2-C3-C4 169°; C3-C4-C5-C6 -4°; C1-C2-C8-C9 -54°", "energy_above_the_lowest_kj_per_mol": 0.26}
{"conformer": "3", "shape": "C1-C2-C3-C4 -180°; C3-C4-C5-C6 119°; C1-C2-C8-C9 90°", "energy_above_the_lowest_kj_per_mol": 1.16}
{"conformer": "4", "shape": "C1-C2-C3-C4 41°; C3-C4-C5-C6 120°; C1-C2-C8-C9 -148°", "energy_above_the_lowest_kj_per_mol": 4.20}
{"conformer": "5", "shape": "C1-C2-C3-C4 42°; C3-C4-C5-C6 -121°; C1-C2-C8-C9 -148°", "energy_above_the_lowest_kj_per_mol": 5.37}

**C=C(/C=C/C(C)C)c1ccc(C)cc1**

{"conformer": "1", "shape": "C1-C2-C3-C4 171°; C3-C4-C5-C6 -118°; C1-C2-C8-C9 126°", "energy_above_the_lowest_kj_per_mol": 0.00}
{"conformer": "2", "shape": "C1-C2-C3-C4 -180°; C3-C4-C5-C6 4°; C1-C2-C8-C9 -90°", "energy_above_the_lowest_kj_per_mol": 4.13}
{"conformer": "3", "shape": "C1-C2-C3-C4 -41°; C3-C4-C5-C6 117°; C1-C2-C8-C9 -32°", "energy_above_the_lowest_kj_per_mol": 5.65}
{"conformer": "4", "shape": "C1-C2-C3-C4 -41°; C3-C4-C5-C6 -123°; C1-C2-C8-C9 -32°", "energy_above_the_lowest_kj_per_mol": 6.82}
{"conformer": "5", "shape": "C1-C2-C3-C4 -42°; C3-C4-C5-C6 -4°; C1-C2-C8-C9 -32°", "energy_above_the_lowest_kj_per_mol": 6.92}

**C=C(/C=C\C(C)C)c1ccc(C)cc1**

{"conformer": "1", "shape": "C1-C2-C3-C4 -49°; C3-C4-C5-C6 -127°; C1-C2-C8-C9 -31°", "energy_above_the_lowest_kj_per_mol": 0.00}
{"conformer": "2", "shape": "C1-C2-C3-C4 -51°; C3-C4-C5-C6 -125°; C1-C2-C8-C9 148°", "energy_above_the_lowest_kj_per_mol": 0.10}
{"conformer": "3", "shape": "C1-C2-C3-C4 151°; C3-C4-C5-C6 -117°; C1-C2-C8-C9 -47°", "energy_above_the_lowest_kj_per_mol": 0.44}
{"conformer": "4", "shape": "C1-C2-C3-C4 -150°; C3-C4-C5-C6 117°; C1-C2-C8-C9 47°", "energy_above_the_lowest_kj_per_mol": 0.46}

**C=C(/C=C/C(F)(F)F)C(C)C**

{"conformer": "1", "shape": "C1-C2-C3-C4 177°; C3-C4-C5-F6 -120°; C1-C2-C9-C10 105°", "energy_above_the_lowest_kj_per_mol": 0.00}
{"conformer": "2", "shape": "C1-C2-C3-C4 39°; C3-C4-C5-F6 -120°; C1-C2-C9-C10 7°", "energy_above_the_lowest_kj_per_mol": 7.75}
{"conformer": "3", "shape": "C1-C2-C3-C4 -180°; C3-C4-C5-F6 -121°; C1-C2-C9-C10 -116°", "energy_above_the_lowest_kj_per_mol": 7.91}
{"conformer": "4", "shape": "C1-C2-C3-C4 -40°; C3-C4-C5-F6 -3°; C1-C2-C9-C10 -113°", "energy_above_the_lowest_kj_per_mol": 8.49}
{"conformer": "5", "shape": "C1-C2-C3-C4 -35°; C3-C4-C5-F6 1°; C1-C2-C9-C10 19°", "energy_above_the_lowest_kj_per_mol": 10.00}